**Enthalpies of isomers, computed (isolated molecules, 298.15 K, machine-learned potential, ±0.013 eV)**

C3H10N2OSi:

isomer: ΔH relative to the lowest isomer listed (eV)
NCN(C=O)C[SiH3]: 0.000
NC[C@@H](C[SiH3])N=O: 2.239

C13H13NS:

C/C(=C\c1ccc(N)cc1)c1cccs1: 0.000
C/C(=C/c1ccc(N)cc1)c1cccs1: 0.052